Reaction enthalpies from bond strengths, computed (isolated molecules, 298.15 K, bond dissociation enthalpies in kJ/mol, machine-learned potential, ±3 kJ/mol)

COC(=O)C(N)C(=O)NCS(C)(=O)=O + methane, C -> methyl acetate, COC(C)=O + CS(=O)(=O)CNC(=O)CN; broken C-C in COC(=O)C(N)C(=O)NCS(C)(=O)=O 330.2, C-H in methane, C 438.0; formed C-C in methyl acetate, COC(C)=O 395.3, C-H in CS(=O)(=O)CNC(=O)CN 361.1; ΔH 768.2 - 756.4 = 11.8 kJ/mol